**Calculated acidities (isolated molecules, 298.15 K, ±0.5 kcal/mol)**

CC(C)OC(=O)CCl:

ion formed,atom,deprotonation enthalpy (kcal/mol)
CC(C)OC(=O)[CH-]Cl,C,361.3

CC(C)OC(=O)CS:

ion formed,atom,deprotonation enthalpy (kcal/mol)
CC(C)OC(=O)C[S-],S,346.3
CC(C)OC(=O)[CH-]S,C,359.2

CCC(=O)OC(C)C:

ion formed,atom,deprotonation enthalpy (kcal/mol)
C[CH-]C(=O)OC(C)C,C,373.0